Calculated isomers (gas phase, 298.15 K)

C9H19O5P (±0.011 eV):

isomer: relative enthalpy (eV)
- CO[C@H]1CCC[C@@H](OP(=O)(OC)OC)C1: 0.000
- CO[C@H]1CCC[C@H](OP(=O)(OC)OC)C1: 0.000

C13H15N (±0.03 eV):

- CC(C)(C)c1nccc2ccccc12: 0.428
- CC(C)(C)c1ccc2ncccc2c1: 0.258
- CC(C)c1cc(N)cc2ccccc12: 0.094
- CCc1cc(C)c2cccc(N)c2c1: 0.000

C6H7NO2 (±0.008 eV):

- C#C[C@H]1COC(=O)[C@H]1N: 0.035
- C#C[C@H]1COC(=O)[C@@H]1N: 0.000

C15H21F2N3O3 (±0.014 eV):

- COC(=O)C(F)(F)c1n[nH]nc1O[C@H]1CCC[C@@H]2CCCC[C@@H]21: 0.119
- COC(=O)C(F)(F)c1n[nH]nc1O[C@H]1CCC[C@H]2CCCC[C@H]21: 0.112
- COC(=O)C(F)(F)c1n[nH]nc1O[C@H]1CCC[C@@H]2CCCC[C@H]21: 0.014
- COC(=O)C(F)(F)c1n[nH]nc1O[C@H]1CCC[C@H]2CCCC[C@@H]21: 0.000

C7H14O (±0.008 eV):

- CC(C)(C)/C=C\CO: 0.207
- CC(C)(C)/C=C/CO: 0.000

C11H10N6O4 (±0.04 eV):

- C=CN(O)c1cn(Cc2cc([N+](=O)[O-])cnn2)nc1C=O: 4.147
- COC(=O)c1ncc(NC(=O)[C@H]2Cc3nnoc3C2)nn1: 0.000

C12H19NO (±0.01 eV):

- C=CC[C@H](C=C)C[C@@H](C=C)NC(C)=O: 0.018
- C=CC[C@H](C=C)C[C@H](C=C)NC(C)=O: 0.000

C9H7FN4 (±0.03 eV):

- NCC#Cn1nc2cccc(F)c2n1: 0.692
- C/C(=C/F)c1nncc2cnncc12: 0.000